Bond strengths, computed (isolated molecules, 298.15 K, ±0.6 kcal/mol)

**C[Si](C)(C)CC=CCc1ccccc1**

{"bond": "C-Si", "radicals_formed": "[CH3] (methyl radical) + C[Si](C)CC=CCc1ccccc1", "bond_dissociation_enthalpy_kcal_per_mol": 92.5}
{"bond": "C-Si", "radicals_formed": "C[Si](C)C + [CH2]C=CCc1ccccc1", "bond_dissociation_enthalpy_kcal_per_mol": 77.9}
{"bond": "C-C", "radicals_formed": "[CH2][Si](C)(C)C + [CH]=CCc1ccccc1", "bond_dissociation_enthalpy_kcal_per_mol": 100.7}
{"bond": "C-C", "radicals_formed": "[CH]=CC[Si](C)(C)C + [CH2]c1ccccc1 (benzyl radical)", "bond_dissociation_enthalpy_kcal_per_mol": 89.6}
{"bond": "C-C", "radicals_formed": "[CH2]C=CC[Si](C)(C)C + [c]1ccccc1 (phenyl radical)", "bond_dissociation_enthalpy_kcal_per_mol": 87.7}
{"bond": "C-H", "radicals_formed": "[CH2][Si](C)(C)CC=CCc1ccccc1 + [H] (hydrogen atom)", "bond_dissociation_enthalpy_kcal_per_mol": 101.3}
{"bond": "C-H", "radicals_formed": "C[Si](C)(C)[CH]C=CCc1ccccc1 + [H] (hydrogen atom)", "bond_dissociation_enthalpy_kcal_per_mol": 86.9}
{"bond": "C-H", "radicals_formed": "C[Si](C)(C)C[C]=CCc1ccccc1 + [H] (hydrogen atom)", "bond_dissociation_enthalpy_kcal_per_mol": 107.6}
{"bond": "C-H", "radicals_formed": "C[Si](C)(C)CC=[C]Cc1ccccc1 + [H] (hydrogen atom)", "bond_dissociation_enthalpy_kcal_per_mol": 108.8}
{"bond": "C-H", "radicals_formed": "C[Si](C)(C)CC=C[CH]c1ccccc1 + [H] (hydrogen atom)", "bond_dissociation_enthalpy_kcal_per_mol": 80.9}
{"bond": "C-H", "radicals_formed": "C[Si](C)(C)CC=CCc1[c]cccc1 + [H] (hydrogen atom)", "bond_dissociation_enthalpy_kcal_per_mol": 112.5}
{"bond": "C-H", "radicals_formed": "C[Si](C)(C)CC=CCc1c[c]ccc1 + [H] (hydrogen atom)", "bond_dissociation_enthalpy_kcal_per_mol": 112.4}
{"bond": "C-H", "radicals_formed": "C[Si](C)(C)CC=CCc1cc[c]cc1 + [H] (hydrogen atom)", "bond_dissociation_enthalpy_kcal_per_mol": 112.9}

**O=CC1CCCC(N[N+](=O)[O-])C1**

{"bond": "C-C", "radicals_formed": "[CH]=O (formyl radical) + O=[N+]([O-])NC1C[CH]CCC1", "bond_dissociation_enthalpy_kcal_per_mol": 82.3}
{"bond": "C-N", "radicals_formed": "O=CC1C[CH]CCC1 + [NH][N+](=O)[O-]", "bond_dissociation_enthalpy_kcal_per_mol": 91.7}
{"bond": "C-H", "radicals_formed": "O=[C]C1CCCC(N[N+](=O)[O-])C1 + [H] (hydrogen atom)", "bond_dissociation_enthalpy_kcal_per_mol": 89.8}
{"bond": "C-H", "radicals_formed": "O=C[C]1CCCC(N[N+](=O)[O-])C1 + [H] (hydrogen atom)", "bond_dissociation_enthalpy_kcal_per_mol": 86.9}
{"bond": "C-H", "radicals_formed": "O=CC1[CH]CCC(N[N+](=O)[O-])C1 + [H] (hydrogen atom)", "bond_dissociation_enthalpy_kcal_per_mol": 99.7}
{"bond": "C-H", "radicals_formed": "O=CC1C[CH]CC(N[N+](=O)[O-])C1 + [H] (hydrogen atom)", "bond_dissociation_enthalpy_kcal_per_mol": 99.4}
{"bond": "C-H", "radicals_formed": "O=CC1CC[CH]C(N[N+](=O)[O-])C1 + [H] (hydrogen atom)", "bond_dissociation_enthalpy_kcal_per_mol": 100.1}
{"bond": "C-H", "radicals_formed": "O=CC1CCC[C](N[N+](=O)[O-])C1 + [H] (hydrogen atom)", "bond_dissociation_enthalpy_kcal_per_mol": 95.8}
{"bond": "N-H", "radicals_formed": "O=CC1CCCC([N][N+](=O)[O-])C1 + [H] (hydrogen atom)", "bond_dissociation_enthalpy_kcal_per_mol": 100.0}
{"bond": "C-H", "radicals_formed": "O=CC1[CH]C(N[N+](=O)[O-])CCC1 + [H] (hydrogen atom)", "bond_dissociation_enthalpy_kcal_per_mol": 99.6}
{"bond": "N-N", "radicals_formed": "[NH]C1CCCC(C=O)C1 + O=[N+][O-]", "bond_dissociation_enthalpy_kcal_per_mol": 51.2}